## Deprotonation enthalpies, computed (isolated molecules, 298.15 K, machine-learned potential, ±1.9 kJ/mol)

### C=CCNC(=O)CO

| ion formed | atom | deprotonation enthalpy (kJ/mol) |
| --- | --- | --- |
| C=CC[N-]C(=O)CO | N | 1457.6 |
| C=CCNC(=O)C[O-] | O | 1502.4 |
| C=CCNC(=O)[CH-]O | C | 1563.5 |

### O=Cc1cc(S)on1

| ion formed | atom | deprotonation enthalpy (kJ/mol) |
| --- | --- | --- |
| O=Cc1cc([S-])on1 | S | 1334.1 |

### CC1CC(Cl)C(=O)O1

| ion formed | atom | deprotonation enthalpy (kJ/mol) |
| --- | --- | --- |
| CC1C[C-](Cl)C(=O)O1 | C | 1505.7 |